Reaction enthalpies from bond strengths (computed, isolated molecules, 298.15 K, bond dissociation enthalpies in kcal/mol, from a machine-learned potential, ±0.5 kcal/mol):

C[Si](C)(C)CC1CCC1 + Cl (hydrogen chloride) -> C[Si](C)(CCl)CC1CCC1 + [H][H] (hydrogen): ΔH 17.9 kcal/mol
  broken: C-H in C[Si](C)(C)CC1CCC1 101.1, Cl-H in Cl (hydrogen chloride) 103.0
  formed: C-Cl in C[Si](C)(CCl)CC1CCC1 82.1, H-H in [H][H] (hydrogen) 104.1

O=CCCC(=O)CO + BrBr (bromine) -> O=CBr + O=C(CO)CCBr: ΔH -6.8 kcal/mol
  broken: C-C in O=CCCC(=O)CO 85.3, Br-Br in BrBr (bromine) 46.0
  formed: C-Br in O=CBr 67.7, C-Br in O=C(CO)CCBr 70.4